**Calculated bond strengths of COP(=O)(OC)c1ccc(OC(C)=O)cc1 (isolated molecules, 298.15 K, machine-learned potential, ±3 kJ/mol)**

bond: radicals formed, bond dissociation enthalpy (kJ/mol)
C-H: COP(=O)(OC)c1c[c]c(OC(C)=O)cc1 + hydrogen atom ([H]), 476
C-H: COP(=O)(OC)c1[c]cc(OC(C)=O)cc1 + hydrogen atom ([H]), 475
O-P: methoxy radical (C[O]) + CO[P](=O)c1ccc(OC(C)=O)cc1, 458
C-P: CO[P](=O)OC + CC(=O)Oc1cc[c]cc1, 437
C-O: COP(=O)(OC)c1cc[c]cc1 + CC([O])=O, 419
C-H: [CH2]OP(=O)(OC)c1ccc(OC(C)=O)cc1 + hydrogen atom ([H]), 416
C-H: [CH2]C(=O)Oc1ccc(P(=O)(OC)OC)cc1 + hydrogen atom ([H]), 412
C-C: COP(=O)(OC)c1ccc(O[C]=O)cc1 + methyl radical ([CH3]), 390
C-O: methyl radical ([CH3]) + COP([O])(=O)c1ccc(OC(C)=O)cc1, 379
C-O: COP(=O)(OC)c1ccc([O])cc1 + acetyl radical (C[C]=O), 324